## Enthalpies of isomers (calculated, gas phase, 298.15 K)

### C8H8N2O2 (±0.02 eV)

| isomer | ΔH relative to the lowest isomer listed (eV) |
| --- | --- |
| O=[N+]([O-])c1ccc([C@@H]2CN2)cc1 | 0.000 |
| O=[N+]([O-])[C@@H]1CN1c1ccccc1 | 0.233 |
| O=[N+]([O-])N1C[C@@H]1c1ccccc1 | 0.638 |

### C5H6N4O2 (±0.02 eV)

| isomer | ΔH relative to the lowest isomer listed (eV) |
| --- | --- |
| CC(=O)Nc1cn(C=O)nn1 | 0.000 |
| NC(=O)COc1nccnn1 | 0.323 |
| NCc1ncncc1[N+](=O)[O-] | 2.541 |
| NCc1ccc([N+](=O)[O-])nn1 | 3.446 |

### C7H15FN2S (±0.009 eV)

| isomer | ΔH relative to the lowest isomer listed (eV) |
| --- | --- |
| C[C@@H]1CS[C@H](F)[C@H](N(C)N)C1 | 0.000 |
| C[C@@H]1CS[C@H](F)[C@@H](N(C)N)C1 | 0.017 |
| C[C@@H]1CS[C@@H](F)[C@H](N(C)N)C1 | 0.077 |

### C7H9N3O5S2 (±0.012 eV)

| isomer | ΔH relative to the lowest isomer listed (eV) |
| --- | --- |
| O=[N+]([O-])[C@@H]1CC[C@H](S(=O)(=O)c2nnco2)CS1 | 0.000 |
| O=[N+]([O-])[C@@H]1CC[C@@H](S(=O)(=O)c2nnco2)CS1 | 0.050 |

### C14H20NP (±0.011 eV)

| isomer | ΔH relative to the lowest isomer listed (eV) |
| --- | --- |
| C=C[C@@H](N/C=C/P(C)C)c1ccc(C)cc1 | 0.000 |
| C=C[C@@H](N/C=C\P(C)C)c1ccc(C)cc1 | 0.048 |

### C5H7N5O2 (±0.01 eV)

| isomer | ΔH relative to the lowest isomer listed (eV) |
| --- | --- |
| C=CCO/C(=N/O)n1cnnn1 | 0.000 |
| C=CCO/C(=N\O)n1cnnn1 | 0.022 |

### C11H16N4O2S (±0.012 eV)

| isomer | ΔH relative to the lowest isomer listed (eV) |
| --- | --- |
| ON[C@@H]1CCc2nnoc2[C@@H]1/N=C/[C@H]1CCCS1 | 0.000 |
| ON[C@@H]1CCc2nnoc2[C@@H]1/N=C/[C@@H]1CCCS1 | 0.028 |
| ON[C@@H]1CCc2nnoc2[C@@H]1/N=C\[C@@H]1CCCS1 | 0.079 |
| ON[C@@H]1CCc2nnoc2[C@@H]1/N=C\[C@H]1CCCS1 | 0.133 |

### C8H6N4O (±0.01 eV)

| isomer | ΔH relative to the lowest isomer listed (eV) |
| --- | --- |
| C(=C\c1conn1)/c1ccncn1 | 0.000 |
| C(=C/c1conn1)/c1ccncn1 | 0.106 |